Computed isomers (isolated molecules, 298.15 K)

C4H8ClNS (±1.4 kJ/mol)

| isomer | enthalpy above the lowest of these (kJ/mol) |
| --- | --- |
| N[C@@H]1CS[C@@H](Cl)C1 | 0.0 |
| Cl[C@@H]1NCCCS1 | 13.1 |
| S[C@@H]1C[C@H](Cl)CN1 | 22.1 |
| C/N=C(\S)CCCl | 37.2 |
| CS/C=N/CCCl | 51.1 |
| NCC(=S)CCCl | 54.3 |
| C/N=C(\CS)CCl | 66.1 |
| CSC/C=N/CCl | 70.6 |
| CSC/N=C/CCl | 73.8 |
| CN(/C=C/S)CCl | 81.7 |
| CS[C@@H]1N[C@H]1CCl | 114.6 |
| S[C@@H]1CCN(Cl)C1 | 124.8 |

C11H12N4O4S2 (±4 kJ/mol)

| isomer | enthalpy above the lowest of these (kJ/mol) |
| --- | --- |
| COc1c(O)nnc(S(=O)(=O)Nc2ccccn2)c1SC | 0.0 |
| CO[C@@H]1[C@@H](S(=O)(=O)c2nccnn2)CS[C@@]1(C#N)C(C)=O | 104.3 |